## Enthalpies of isomers, computed (isolated molecules, 298.15 K, from a machine-learned potential, ±0.012 eV)

### C12H13FSi

isomer: relative enthalpy (eV)
- Fc1ccc([C@@H]2C=C[C@H]([SiH3])C=C2)cc1: 0.000
- Fc1ccc([C@@H]2C=C[C@@H]([SiH3])C=C2)cc1: 0.003

### C14H26FN3OS

- CN([C@H]1OCCCS1)[C@]12CCCCN[C@]1(F)CCNC2: 0.000
- CN([C@H]1OCCCS1)[C@@]12CCCCN[C@@]1(F)CCNC2: 0.119
- CN([C@H]1OCCCS1)[C@]12CCCCN[C@@]1(F)CCNC2: 0.320